## Conformers (calculated, gas phase, atoms numbered as in the SMILES, hydrogens last, machine-learned potential, ±0.1 kcal/mol)

### CO/C=C\[C@@H](C=O)P(C)C

{"conformer": "1", "shape": "C1-O2-C3-C4 177°; C3-C4-C5-C6 144°; C4-C5-C6-O7 20°; C4-C5-P8-C9 55°", "energy_above_the_lowest_kcal_per_mol": 0.00}
{"conformer": "2", "shape": "C1-O2-C3-C4 164°; C3-C4-C5-C6 144°; C4-C5-C6-O7 20°; C4-C5-P8-C9 56°", "energy_above_the_lowest_kcal_per_mol": 0.04}
{"conformer": "3", "shape": "C1-O2-C3-C4 169°; C3-C4-C5-C6 120°; C4-C5-C6-O7 126°; C4-C5-P8-C9 70°", "energy_above_the_lowest_kcal_per_mol": 2.36}

### CO/C=C\[C@@H](C=O)[S@@](C)=O

{"conformer": "1", "shape": "C1-O2-C3-C4 -165°; C3-C4-C5-C6 141°; C4-C5-C6-O7 4°; C4-C5-S8-C9 73°", "energy_above_the_lowest_kcal_per_mol": 0.00}
{"conformer": "2", "shape": "C1-O2-C3-C4 138°; C3-C4-C5-C6 154°; C4-C5-C6-O7 23°; C4-C5-S8-C9 -55°", "energy_above_the_lowest_kcal_per_mol": 0.54}
{"conformer": "3", "shape": "C1-O2-C3-C4 -176°; C3-C4-C5-C6 133°; C4-C5-C6-O7 -144°; C4-C5-S8-C9 177°", "energy_above_the_lowest_kcal_per_mol": 0.74}
{"conformer": "4", "shape": "C1-O2-C3-C4 -171°; C3-C4-C5-C6 -28°; C4-C5-C6-O7 132°; C4-C5-S8-C9 -62°", "energy_above_the_lowest_kcal_per_mol": 1.19}

### CO/C=C\[C@@H](C=O)[S@](C)=O

{"conformer": "1", "shape": "C1-O2-C3-C4 178°; C3-C4-C5-C6 157°; C4-C5-C6-O7 14°; C4-C5-S8-C9 -65°", "energy_above_the_lowest_kcal_per_mol": 0.00}
{"conformer": "2", "shape": "C1-O2-C3-C4 -166°; C3-C4-C5-C6 132°; C4-C5-C6-O7 -136°; C4-C5-S8-C9 63°", "energy_above_the_lowest_kcal_per_mol": 1.16}
{"conformer": "3", "shape": "C1-O2-C3-C4 -169°; C3-C4-C5-C6 43°; C4-C5-C6-O7 -154°; C4-C5-S8-C9 158°", "energy_above_the_lowest_kcal_per_mol": 1.95}
{"conformer": "4", "shape": "C1-O2-C3-C4 -180°; C3-C4-C5-C6 115°; C4-C5-C6-O7 152°; C4-C5-S8-C9 65°", "energy_above_the_lowest_kcal_per_mol": 2.42}
{"conformer": "5", "shape": "C1-O2-C3-C4 140°; C3-C4-C5-C6 -40°; C4-C5-C6-O7 -19°; C4-C5-S8-C9 -76°", "energy_above_the_lowest_kcal_per_mol": 2.64}

### CO/C=C/[C@@H](C=O)c1ccc(C)cc1

{"conformer": "1", "shape": "C1-O2-C3-C4 0°; C3-C4-C5-C6 122°; C4-C5-C6-O7 10°; C4-C5-C8-C9 -69°", "energy_above_the_lowest_kcal_per_mol": 0.00}
{"conformer": "2", "shape": "C1-O2-C3-C4 1°; C3-C4-C5-C6 125°; C4-C5-C6-O7 9°; C4-C5-C8-C9 107°", "energy_above_the_lowest_kcal_per_mol": 0.01}
{"conformer": "3", "shape": "C1-O2-C3-C4 0°; C3-C4-C5-C6 -128°; C4-C5-C6-O7 -102°; C4-C5-C8-C9 117°", "energy_above_the_lowest_kcal_per_mol": 0.64}
{"conformer": "4", "shape": "C1-O2-C3-C4 0°; C3-C4-C5-C6 -3°; C4-C5-C6-O7 8°; C4-C5-C8-C9 127°", "energy_above_the_lowest_kcal_per_mol": 1.71}
{"conformer": "5", "shape": "C1-O2-C3-C4 178°; C3-C4-C5-C6 124°; C4-C5-C6-O7 9°; C4-C5-C8-C9 112°", "energy_above_the_lowest_kcal_per_mol": 2.80}

### CO/C=C/[C@@H](C=O)c1ccc(Cl)cc1

{"conformer": "1", "shape": "C1-O2-C3-C4 0°; C3-C4-C5-C6 -138°; C4-C5-C6-O7 0°; C4-C5-C8-C9 -72°", "energy_above_the_lowest_kcal_per_mol": 0.00}
{"conformer": "2", "shape": "C1-O2-C3-C4 1°; C3-C4-C5-C6 116°; C4-C5-C6-O7 -127°; C4-C5-C8-C9 9°", "energy_above_the_lowest_kcal_per_mol": 0.17}
{"conformer": "3", "shape": "C1-O2-C3-C4 0°; C3-C4-C5-C6 124°; C4-C5-C6-O7 11°; C4-C5-C8-C9 108°", "energy_above_the_lowest_kcal_per_mol": 0.19}
{"conformer": "4", "shape": "C1-O2-C3-C4 0°; C3-C4-C5-C6 0°; C4-C5-C6-O7 12°; C4-C5-C8-C9 123°", "energy_above_the_lowest_kcal_per_mol": 1.90}
{"conformer": "5", "shape": "C1-O2-C3-C4 180°; C3-C4-C5-C6 125°; C4-C5-C6-O7 11°; C4-C5-C8-C9 110°", "energy_above_the_lowest_kcal_per_mol": 2.97}

### CO/C=C\[C@@H](Cl)C=O

{"conformer": "1", "shape": "C1-O2-C3-C4 178°; C3-C4-C5-Cl6 102°; C4-C5-C7-O8 6°", "energy_above_the_lowest_kcal_per_mol": 0.00}
{"conformer": "2", "shape": "C1-O2-C3-C4 -178°; C3-C4-C5-Cl6 100°; C4-C5-C7-O8 6°", "energy_above_the_lowest_kcal_per_mol": 0.01}
{"conformer": "3", "shape": "C1-O2-C3-C4 174°; C3-C4-C5-Cl6 120°; C4-C5-C7-O8 115°", "energy_above_the_lowest_kcal_per_mol": 0.06}
{"conformer": "4", "shape": "C1-O2-C3-C4 -160°; C3-C4-C5-Cl6 -95°; C4-C5-C7-O8 84°", "energy_above_the_lowest_kcal_per_mol": 0.90}
{"conformer": "5", "shape": "C1-O2-C3-C4 1°; C3-C4-C5-Cl6 139°; C4-C5-C7-O8 108°", "energy_above_the_lowest_kcal_per_mol": 2.77}